## Computed conformers (isolated molecules, atoms numbered as in the SMILES, hydrogens last, from a machine-learned potential, ±0.004 eV)

### c1cc2ncnc(CCCC3CCCCCC3)c2cn1

| conformer | shape | ΔE (eV) |
| --- | --- | --- |
| 1 | N6-C7-C8-C9 -106°; C7-C8-C9-C10 55°; C8-C9-C10-C11 -83°; C9-C10-C11-C12 178° | 0.000 |
| 2 | N6-C7-C8-C9 -67°; C7-C8-C9-C10 -59°; C8-C9-C10-C11 -64°; C9-C10-C11-C12 -71° | 0.011 |
| 3 | N6-C7-C8-C9 -100°; C7-C8-C9-C10 60°; C8-C9-C10-C11 57°; C9-C10-C11-C12 -178° | 0.012 |
| 4 | N6-C7-C8-C9 -104°; C7-C8-C9-C10 55°; C8-C9-C10-C11 57°; C9-C10-C11-C12 -170° | 0.016 |
| 5 | N6-C7-C8-C9 104°; C7-C8-C9-C10 -58°; C8-C9-C10-C11 -173°; C9-C10-C11-C12 -67° | 0.033 |

### CC(=O)Nc1cccc(C(=O)OCCl)c1

| conformer | shape | ΔE (eV) |
| --- | --- | --- |
| 1 | C1-C2-N4-C5 177°; C2-N4-C5-C6 0°; C8-C9-C10-O11 -4°; C9-C10-O12-C13 176°; C10-O12-C13-Cl14 -85° | 0.000 |
| 2 | C1-C2-N4-C5 -177°; C2-N4-C5-C6 173°; C8-C9-C10-O11 -1°; C9-C10-O12-C13 -179°; C10-O12-C13-Cl14 85° | 0.018 |
| 3 | C1-C2-N4-C5 177°; C2-N4-C5-C6 2°; C8-C9-C10-O11 -180°; C9-C10-O12-C13 180°; C10-O12-C13-Cl14 -180° | 0.049 |
| 4 | C1-C2-N4-C5 -178°; C2-N4-C5-C6 -2°; C8-C9-C10-O11 0°; C9-C10-O12-C13 -180°; C10-O12-C13-Cl14 179° | 0.055 |
| 5 | C1-C2-N4-C5 177°; C2-N4-C5-C6 -178°; C8-C9-C10-O11 0°; C9-C10-O12-C13 180°; C10-O12-C13-Cl14 -180° | 0.094 |

### CS[C@H]1C[C@H](CN[C@H]2CCCN2)[C@H](Cl)C1

| conformer | shape | ΔE (eV) |
| --- | --- | --- |
| 1 | C1-S2-C3-C4 71°; C4-C5-C6-N7 -179°; C5-C6-N7-C8 174°; C6-N7-C8-C9 180° | 0.000 |
| 2 | C1-S2-C3-C4 70°; C4-C5-C6-N7 62°; C5-C6-N7-C8 -173°; C6-N7-C8-C9 179° | 0.010 |
| 3 | C1-S2-C3-C4 71°; C4-C5-C6-N7 64°; C5-C6-N7-C8 97°; C6-N7-C8-C9 -179° | 0.018 |
| 4 | C1-S2-C3-C4 71°; C4-C5-C6-N7 179°; C5-C6-N7-C8 172°; C6-N7-C8-C9 170° | 0.035 |
| 5 | C1-S2-C3-C4 -57°; C4-C5-C6-N7 60°; C5-C6-N7-C8 83°; C6-N7-C8-C9 166° | 0.035 |

### CS[C@H]1C[C@H](CN[C@@H]2CCCN2)[C@H](Cl)C1

| conformer | shape | ΔE (eV) |
| --- | --- | --- |
| 1 | C1-S2-C3-C4 72°; C4-C5-C6-N7 -176°; C5-C6-N7-C8 -170°; C6-N7-C8-C9 -63° | 0.000 |
| 2 | C1-S2-C3-C4 -56°; C4-C5-C6-N7 178°; C5-C6-N7-C8 -73°; C6-N7-C8-C9 -151° | 0.036 |
| 3 | C1-S2-C3-C4 69°; C4-C5-C6-N7 62°; C5-C6-N7-C8 -177°; C6-N7-C8-C9 -174° | 0.037 |
| 4 | C1-S2-C3-C4 -57°; C4-C5-C6-N7 173°; C5-C6-N7-C8 90°; C6-N7-C8-C9 176° | 0.037 |
| 5 | C1-S2-C3-C4 -179°; C4-C5-C6-N7 -179°; C5-C6-N7-C8 170°; C6-N7-C8-C9 -79° | 0.042 |

### CS[C@H]1C[C@@H](CN[C@H]2CCCN2)[C@H](Cl)C1

| conformer | shape | ΔE (eV) |
| --- | --- | --- |
| 1 | C1-S2-C3-C4 176°; C4-C5-C6-N7 -178°; C5-C6-N7-C8 -178°; C6-N7-C8-C9 77° | 0.000 |
| 2 | C1-S2-C3-C4 171°; C4-C5-C6-N7 -63°; C5-C6-N7-C8 -174°; C6-N7-C8-C9 77° | 0.008 |
| 3 | C1-S2-C3-C4 172°; C4-C5-C6-N7 59°; C5-C6-N7-C8 164°; C6-N7-C8-C9 65° | 0.014 |
| 4 | C1-S2-C3-C4 69°; C4-C5-C6-N7 173°; C5-C6-N7-C8 -178°; C6-N7-C8-C9 179° | 0.031 |
| 5 | C1-S2-C3-C4 172°; C4-C5-C6-N7 -64°; C5-C6-N7-C8 -180°; C6-N7-C8-C9 67° | 0.033 |

### CC[C@](N)(O)C=O

| conformer | shape | ΔE (eV) |
| --- | --- | --- |
| 1 | C1-C2-C3-N4 -178°; C2-C3-N4-H13 -51°; C2-C3-O5-H15 -121°; C2-C3-C6-O7 121°; hydrogen bond O5-H···O7 2.03 Å | 0.000 |
| 2 | C1-C2-C3-N4 64°; C2-C3-N4-H13 -171°; C2-C3-O5-H15 -115°; C2-C3-C6-O7 115°; hydrogen bond O5-H···O7 2.02 Å | 0.024 |
| 3 | C1-C2-C3-N4 -61°; C2-C3-N4-H13 102°; C2-C3-O5-H15 152°; C2-C3-C6-O7 -111° | 0.071 |
| 4 | C1-C2-C3-N4 60°; C2-C3-N4-H13 -23°; C2-C3-O5-H15 151°; C2-C3-C6-O7 -107°; hydrogen bond N4-H···O7 2.19 Å | 0.081 |